Bonds broken and formed, calculated (gas phase, 298.15 K, bond dissociation enthalpies in kJ/mol, ±2 kJ/mol):

CSc1ccnc(F)c1 + Cl (hydrogen chloride) -> CSc1cc(F)ncc1Cl + [H][H] (hydrogen)
Broken: C-H in CSc1ccnc(F)c1 480, Cl-H in Cl (hydrogen chloride) 431
Formed: C-Cl in CSc1cc(F)ncc1Cl 392, H-H in [H][H] (hydrogen) 435
ΔH = 911 - 827 = 84 kJ/mol

CC(C)(C)CC(=O)Cl + CCl (chloromethane) -> CC (ethane) + CC(C)(Cl)CC(=O)Cl
Broken: C-C in CC(C)(C)CC(=O)Cl 361, C-Cl in CCl (chloromethane) 350
Formed: C-C in CC (ethane) 377, C-Cl in CC(C)(Cl)CC(=O)Cl 346
ΔH = 711 - 723 = -12 kJ/mol

CC#CC(=S)CC(=O)O + N (ammonia) -> NC(=O)O + CC#CC(C)=S
Broken: C-C in CC#CC(=S)CC(=O)O 306, N-H in N (ammonia) 449
Formed: C-N in NC(=O)O 435, C-H in CC#CC(C)=S 355
ΔH = 755 - 790 = -35 kJ/mol

C=CC(OC#N)C(=O)O + [H][H] (hydrogen) -> C#N (hydrogen cyanide) + C=CC(O)C(=O)O
Broken: C-O in C=CC(OC#N)C(=O)O 446, H-H in [H][H] (hydrogen) 435
Formed: C-H in C#N (hydrogen cyanide) 528, O-H in C=CC(O)C(=O)O 457
ΔH = 881 - 985 = -104 kJ/mol

Nc1csc(CO)n1 + [H][H] (hydrogen) -> Cc1nc(N)cs1 + O (water)
Broken: C-O in Nc1csc(CO)n1 328, H-H in [H][H] (hydrogen) 435
Formed: C-H in Cc1nc(N)cs1 362, O-H in O (water) 496
ΔH = 763 - 858 = -95 kJ/mol

OCCCCC(F)(F)F + N (ammonia) -> NCO + CCCC(F)(F)F
Broken: C-C in OCCCCC(F)(F)F 362, N-H in N (ammonia) 449
Formed: C-N in NCO 369, C-H in CCCC(F)(F)F 426
ΔH = 811 - 795 = 16 kJ/mol